Calculated conformers (isolated molecules, atoms numbered as in the SMILES, hydrogens last, ±0.004 eV):

CC(=O)N[C@H]1CN[C@@H]2CN(C#CC3CCC3)CS[C@H]21

conformer: shape | relative energy (eV)
1: C1-C2-N4-C5 175°; C2-N4-C5-C6 75° | 0.000
2: C1-C2-N4-C5 178°; C2-N4-C5-C6 74° | 0.110
3: C1-C2-N4-C5 177°; C2-N4-C5-C6 74° | 0.122
4: C1-C2-N4-C5 173°; C2-N4-C5-C6 122° | 0.148
5: C1-C2-N4-C5 174°; C2-N4-C5-C6 128° | 0.150

CC(=O)N[C@H]1CNC[C@H]([C@H](N)CCc2cnno2)C1

1: C1-C2-N4-C5 177°; C2-N4-C5-C6 77°; C8-C9-C10-N11 -179°; C9-C10-N11-H32 -54°; C9-C10-C12-C13 -176°; N4 on C5 axial; C10 on C9 equatorial | 0.000
2: C1-C2-N4-C5 -178°; C2-N4-C5-C6 -32°; C8-C9-C10-N11 65°; C9-C10-N11-H32 48°; C9-C10-C12-C13 -177°; N4 on C5 axial; C10 on C9 equatorial; hydrogen bond N7-H···O3 2.02 Å | 0.112
3: C1-C2-N4-C5 -178°; C2-N4-C5-C6 -25°; C8-C9-C10-N11 -64°; C9-C10-N11-H32 55°; C9-C10-C12-C13 -158°; N4 on C5 axial; C10 on C9 equatorial; hydrogen bond N7-H···O3 2.01 Å | 0.144
4: C1-C2-N4-C5 -179°; C2-N4-C5-C6 73°; C8-C9-C10-N11 -57°; C9-C10-N11-H32 -58°; C9-C10-C12-C13 -170° | 0.190
5: C1-C2-N4-C5 -13°; C2-N4-C5-C6 157°; C8-C9-C10-N11 47°; C9-C10-N11-H32 53°; C9-C10-C12-C13 64°; N4 on C5 axial; C10 on C9 equatorial | 0.211

CC(=O)N[C@H]1CNC[C@@H]([C@H](N)CCc2cnno2)C1

1: C1-C2-N4-C5 -173°; C2-N4-C5-C6 154°; C8-C9-C10-N11 -73°; C9-C10-N11-H32 42°; C9-C10-C12-C13 170°; N4 on C5 axial; C10 on C9 axial | 0.000
2: C1-C2-N4-C5 174°; C2-N4-C5-C6 148°; C8-C9-C10-N11 61°; C9-C10-N11-H32 -79°; C9-C10-C12-C13 -56°; N4 on C5 equatorial; C10 on C9 equatorial | 0.099
3: C1-C2-N4-C5 178°; C2-N4-C5-C6 161°; C8-C9-C10-N11 66°; C9-C10-N11-H32 -174°; C9-C10-C12-C13 -56°; N4 on C5 equatorial; C10 on C9 equatorial | 0.101
4: C1-C2-N4-C5 177°; C2-N4-C5-C6 160°; C8-C9-C10-N11 -167°; C9-C10-N11-H32 55°; C9-C10-C12-C13 -179°; N4 on C5 equatorial; C10 on C9 equatorial | 0.183
5: C1-C2-N4-C5 177°; C2-N4-C5-C6 164°; C8-C9-C10-N11 -30°; C9-C10-N11-H32 -174°; C9-C10-C12-C13 -59°; N4 on C5 equatorial; C10 on C9 equatorial | 0.186

CC(=O)N[C@H]1CNC[C@H]1Cl

1: C1-C2-N4-C5 172°; C2-N4-C5-C6 161° | 0.000
2: C1-C2-N4-C5 171°; C2-N4-C5-C6 163° | 0.054
3: C1-C2-N4-C5 174°; C2-N4-C5-C6 69° | 0.070
4: C1-C2-N4-C5 174°; C2-N4-C5-C6 66° | 0.093
5: C1-C2-N4-C5 175°; C2-N4-C5-C6 67° | 0.093